Relaxed molecules: computed positions (pm); atoms in the order of the SMILES, hydrogens last

O=C[C@@H]1CC[C@H]1[N+](=O)[O-]

Bonds of each atom but hydrogen, with their lengths:
O1: C2 120.7
C2: O1 120.7, C3 149.8, H10 110.3
C3: C2 149.8, C4 156.3, C6 152.3, H11 108.9
C4: C3 156.3, C5 154.8, H12 108.7, H13 108.5
C5: C4 154.8, C6 153.1, H14 108.5, H15 108.8
C6: C3 152.3, C5 153.1, N7 148.6, H16 108.8
N7: C6 148.6, O8 122.2, O9 121.9
O8: N7 122.2
O9: N7 121.9

Double bonds: O1=C2, N7=O8

{"atoms": ["O", "C", "C", "C", "C", "C", "N", "O", "O", "H", "H", "H", "H", "H", "H", "H"],
 "positions": [[-260.1, 21.1, 57.1], [-176.7, -57.0, 95.9], [-35.1, -56.8, 47.1], [65.9, 29.1, 129.9], [126.0, 79.7, -3.5], [-2.3, 32.1, -72.1], [13.0, -35.8, -203.4], [-50.4, -138.6, -221.7], [87.1, 17.3, -284.4], [-200.9, -130.8, 174.2], [1.5, -158.5, 33.5], [15.1, 108.3, 184.4], [132.2, -24.8, 196.8], [150.6, 185.0, -11.9], [211.2, 19.8, -34.8], [-77.0, 109.8, -87.0]]}

O[C@@H](C[C@H]1CO1)[C@@H](O)c1cccs1

Bonds of each atom but hydrogen, with their lengths:
O1: C2 142.2, H14 96.6
C2: O1 142.2, C3 152.5, C7 153.2, H15 109.2
C3: C2 152.5, C4 150.3, H16 109.1, H17 109.1
C4: C3 150.3, C5 146.0, O6 144.3, H18 108.5
C5: C4 146.0, O6 143.3, H19 108.0, H20 108.4
O6: C4 144.3, C5 143.3
C7: C2 153.2, O8 141.5, C9 149.1, H21 109.6
O8: C7 141.5, H22 96.4
C9: C7 149.1, C10 136.9, S13 171.9
C10: C9 136.9, C11 142.1, H23 108.0
C11: C10 142.1, C12 136.5, H24 108.0
C12: C11 136.5, S13 171.3, H25 107.7
S13: C9 171.9, C12 171.3

Aromatic bonds: C9:C10, C9:S13, C10:C11, C11:C12, C12:S13

{"atoms": ["O", "C", "C", "C", "C", "O", "C", "O", "C", "C", "C", "C", "S", "H", "H", "H", "H", "H", "H", "H", "H", "H", "H", "H", "H"],
 "positions": [[249.8, 56.0, -83.9], [147.6, 6.4, 1.6], [65.5, 119.7, 62.3], [-18.5, 192.5, -38.8], [-9.5, 337.1, -57.0], [53.6, 248.7, -150.5], [65.2, -96.8, -76.1], [153.4, -194.4, -128.2], [-37.4, -163.5, 9.1], [-173.5, -151.0, 1.4], [-241.6, -222.5, 103.6], [-155.5, -288.1, 186.8], [7.8, -263.9, 141.1], [212.4, 130.4, -132.8], [199.0, -46.9, 81.8], [135.1, 189.2, 109.4], [0.3, 79.6, 140.1], [-111.0, 144.4, -68.8], [-93.5, 391.8, -97.2], [59.0, 393.3, 5.4], [12.9, -45.7, -157.8], [229.7, -145.2, -160.6], [-222.6, -93.7, -75.9], [-349.0, -226.1, 114.0], [-179.3, -351.1, 270.8]]}

CS(=O)(=O)CC(S)=C=O

Bonds of each atom but hydrogen, with their lengths:
C1: S2 176.6, H10 108.7, H11 108.8, H12 108.7
S2: C1 176.6, O3 143.4, O4 143.2, C5 179.3
O3: S2 143.4
O4: S2 143.2
C5: S2 179.3, C6 149.3, H13 109.1, H14 109.0
C6: C5 149.3, S7 176.2, C8 132.2
S7: C6 176.2, H15 134.2
C8: C6 132.2, O9 115.9
O9: C8 115.9

Double bonds: S2=O3, S2=O4, C6=C8, C8=O9

{"atoms": ["C", "S", "O", "O", "C", "C", "S", "C", "O", "H", "H", "H", "H", "H", "H"],
 "positions": [[30.4, -180.5, 30.8], [130.3, -35.2, 20.6], [134.0, 24.9, 150.8], [252.0, -68.8, -47.0], [37.1, 72.9, -88.0], [-90.7, 119.7, -26.5], [-100.1, 253.0, 88.4], [-206.6, 62.9, -55.1], [-308.7, 14.9, -81.5], [19.0, -223.6, -68.3], [85.5, -248.6, 95.3], [-65.5, -155.8, 75.5], [104.6, 156.6, -106.4], [22.8, 18.4, -181.3], [-44.0, 189.4, 192.4]]}

CC[C@@H](O)/C=C/C=O

Bonds of each atom but hydrogen, with their lengths:
C1: C2 152.1, H9 108.8, H10 108.8, H11 109.0
C2: C1 152.1, C3 151.9, H12 109.1, H13 109.2
C3: C2 151.9, O4 142.6, C5 149.5, H14 109.6
O4: C3 142.6, H15 95.9
C5: C3 149.5, C6 133.8, H16 108.7
C6: C5 133.8, C7 146.7, H17 108.3
C7: C6 146.7, O8 121.2, H18 110.4
O8: C7 121.2

Double bonds: C5=C6, C7=O8

{"atoms": ["C", "C", "C", "O", "C", "C", "C", "O", "H", "H", "H", "H", "H", "H", "H", "H", "H", "H"],
 "positions": [[-25.8, -274.6, 35.8], [-10.4, -128.9, 76.7], [-30.8, -33.5, -39.7], [-164.6, -51.8, -85.4], [-10.0, 108.6, 1.9], [84.2, 189.4, -48.0], [97.6, 327.4, 0.0], [181.1, 405.4, -40.4], [-125.2, -292.9, -4.5], [-10.6, -340.5, 121.0], [47.1, -301.2, -40.7], [89.0, -111.2, 118.0], [-82.8, -103.4, 154.4], [39.8, -58.7, -119.6], [-178.8, 5.9, -160.7], [-78.2, 146.2, 77.8], [153.9, 156.5, -124.1], [24.9, 357.4, 77.5]]}

CS[SiH2]CN(C)C

Bonds of each atom but hydrogen, with their lengths:
C1: S2 182.3, H8 108.7, H9 108.6, H10 108.6
S2: C1 182.3, Si3 211.7
Si3: S2 211.7, C4 187.9, H11 147.7, H12 148.0
C4: Si3 187.9, N5 146.3, H13 110.6, H14 109.4
N5: C4 146.3, C6 145.2, C7 145.3
C6: N5 145.2, H15 108.9, H16 108.9, H17 110.2
C7: N5 145.3, H18 110.2, H19 108.9, H20 108.7

{"atoms": ["C", "S", "Si", "C", "N", "C", "C", "H", "H", "H", "H", "H", "H", "H", "H", "H", "H", "H", "H", "H"],
 "positions": [[271.2, 0.1, 36.3], [212.4, -114.8, 165.1], [20.1, -33.3, 199.5], [-97.6, -64.5, 56.4], [-55.9, -5.9, -71.0], [-77.5, 137.7, -70.9], [-129.6, -66.1, -180.8], [284.1, 99.8, 77.7], [201.3, 2.0, -46.8], [367.5, -37.4, 2.9], [-33.3, -103.2, 318.1], [32.1, 111.3, 228.5], [-200.4, -33.9, 83.5], [-100.1, -173.3, 44.8], [-20.7, 184.8, 9.2], [-44.4, 179.7, -165.8], [-183.8, 163.2, -57.0], [-238.2, -50.4, -171.0], [-97.0, -22.4, -275.1], [-110.4, -173.1, -183.6]]}

COCO/C=C/SC

Bonds of each atom but hydrogen, with their lengths:
C1: O2 141.9, H9 108.9, H10 108.5, H11 109.3
O2: C1 141.9, C3 138.5
C3: O2 138.5, O4 141.2, H12 109.0, H13 109.2
O4: C3 141.2, C5 136.0
C5: O4 136.0, C6 133.7, H14 108.1
C6: C5 133.7, S7 175.3, H15 108.1
S7: C6 175.3, C8 180.5
C8: S7 180.5, H16 108.7, H17 108.7, H18 108.8

Double bond: C5=C6

{"atoms": ["C", "O", "C", "O", "C", "C", "S", "C", "H", "H", "H", "H", "H", "H", "H", "H", "H", "H"],
 "positions": [[68.5, -72.8, -249.4], [-4.9, 31.4, -187.1], [-134.6, -5.9, -155.8], [-142.3, -107.7, -58.2], [-107.8, -73.2, 68.8], [-54.1, 42.2, 109.8], [-36.6, 72.3, 281.6], [142.0, 97.2, 290.1], [82.4, -156.9, -181.6], [165.0, -31.3, -276.4], [17.2, -107.3, -339.5], [-185.1, 83.6, -119.5], [-185.6, -48.0, -242.7], [-131.5, -152.4, 138.4], [-25.0, 120.3, 41.0], [172.2, 178.3, 224.3], [194.8, 6.0, 263.5], [165.5, 124.3, 392.8]]}